**Proton affinities (computed, gas phase, 298.15 K, ±0.6 kcal/mol)**

**O=C(c1ccccc1)c1ccccc1OC(F)(F)F**

ion formed: atom | proton affinity (kcal/mol)
[OH+]=C(c1ccccc1)c1ccccc1OC(F)(F)F: O | 211.0

**NC[N+](=O)[O-]**

[NH3+]C[N+](=O)[O-]: N | 195.1

**O=C1CC(c2ccccc2)CCN1O**

ON1CCC(c2ccccc2)CC1=[OH+]: O | 215.0

**FC=COCc1ccncc1**

FC=COCc1cc[nH+]cc1: N | 226.4
FC=C[OH+]Cc1ccncc1: O | 184.0

**O=C(Cc1ccco1)N=CC1CO1**

O=C(Cc1ccco1)[NH+]=CC1CO1: N | 218.4
[OH+]=C(Cc1ccco1)N=CC1CO1: O | 212.6

**CC(=O)CSc1cc(CN)ccn1**

CC(=O)CSc1cc(CN)cc[nH+]1: N | 235.6
CC(=O)CSc1cc(C[NH3+])ccn1: N | 224.4
CC(=O)C[SH+]c1cc(CN)ccn1: S | 207.7